# Proton affinities of CC(O)C(O)C1CO1 (calculated, isolated molecules, 298.15 K, ±0.02 eV)

| ion formed | atom | proton affinity (eV) |
| --- | --- | --- |
| CC([OH2+])C(O)C1CO1 | O | 8.829 |
| CC(O)C(O)C1C[OH+]1 | O | 8.818 |
| CC(O)C([OH2+])C1CO1 | O | 8.555 |